# Geometry, calculated (gas phase, Å, at the energy minimum)

20
C6H10F2N2
H -2.2489 1.0635 -1.9745
N 2.1576 -0.6166 0.4701
C 1.0305 -1.5261 0.2013
H 2.3992 -0.1133 -0.3752
C 0.2524 0.5587 1.1128
H -1.0849 -1.2469 0.7145
C -0.5557 0.2162 -0.8928
H -0.2849 0.8382 2.0148
C -0.0101 1.4439 -0.1244
F -2.7502 0.5724 -0.1179
H -0.0162 -0.0387 -1.8061
C -2.0125 0.3005 -1.2329
H -0.7347 2.2401 0.0315
H 1.1573 -2.0016 -0.7705
H 1.0330 -2.3024 0.9677
C -0.2389 -0.6920 0.3181
F -2.4538 -0.8966 -1.7085
H 1.7835 -0.0361 2.3150
N 1.6734 0.3708 1.3942
H 0.9041 1.8660 -0.5370
SMILES: FC(F)[C@H]1C[C@@H]2NNC[C@@H]21